**Geometry, computed (gas phase, Å, at the energy minimum)**

22
C7H12O2Si
C 1.6248 -0.0613 1.2341
H -1.9305 1.1017 -0.6874
O -0.2262 -1.2417 -1.7604
H 1.0985 0.9327 -1.1489
H 0.3121 2.2002 -0.2204
C 2.3807 -0.1084 3.6059
H -3.6988 0.0447 -2.9456
H 2.3458 -0.5208 4.6035
H 1.9991 -0.8162 0.5328
O -0.7676 -0.0558 1.2536
H 3.0648 0.7121 3.4316
H 2.2912 0.7989 1.1404
H -2.2439 -1.3875 -4.2354
Si -2.6870 -1.0281 -2.8776
C 1.6136 -0.5896 2.6303
C 0.2235 1.1588 -0.5401
C 0.2529 0.3057 0.7127
H 0.9274 -1.4018 2.8305
H -1.1473 1.6588 -2.1506
C -1.0556 0.9493 -1.3233
H -3.2376 -2.2047 -2.1866
C -1.1398 -0.4469 -1.8990

Structure: C=CCC(=O)CCC(=O)[SiH3]